**Torsional profiles (computed, gas phase, the rest relaxed at each angle, atoms numbered as in the SMILES, hydrogens last, machine-learned potential, ±0.4 kJ/mol)**

[C-]#[N+]CC=C:

{"n2_c3_c4_c5_angle_degrees": -120, "energy_kj_per_mol": 4.1}
{"n2_c3_c4_c5_angle_degrees": -60, "energy_kj_per_mol": 13.9}
{"n2_c3_c4_c5_angle_degrees": 0, "energy_kj_per_mol": 0.0}
{"n2_c3_c4_c5_angle_degrees": 60, "energy_kj_per_mol": 13.9}
{"n2_c3_c4_c5_angle_degrees": 120, "energy_kj_per_mol": 4.1}
{"n2_c3_c4_c5_angle_degrees": 180, "energy_kj_per_mol": 10.9}

C[S@@](=O)/C=C/C#N:

{"c1_s2_c4_c5_angle_degrees": -120, "energy_kj_per_mol": 0.0}
{"c1_s2_c4_c5_angle_degrees": -60, "energy_kj_per_mol": 24.1}
{"c1_s2_c4_c5_angle_degrees": 0, "energy_kj_per_mol": 23.6}
{"c1_s2_c4_c5_angle_degrees": 60, "energy_kj_per_mol": 21.4}
{"c1_s2_c4_c5_angle_degrees": 120, "energy_kj_per_mol": 12.5}
{"c1_s2_c4_c5_angle_degrees": 180, "energy_kj_per_mol": 22.0}